# Computed conformers (gas phase, atoms numbered as in the SMILES, hydrogens last, ±0.4 kJ/mol)

## CN(C)c1cccc(C(=O)CS)c1

{"conformer": "1", "shape": "C1-N2-C4-C5 -17°; C7-C8-C9-O10 177°; C8-C9-C11-S12 -176°; C9-C11-S12-H25 -7°", "energy_above_the_lowest_kj_per_mol": 0.00}
{"conformer": "2", "shape": "C1-N2-C4-C5 -19°; C7-C8-C9-O10 174°; C8-C9-C11-S12 83°; C9-C11-S12-H25 59°", "energy_above_the_lowest_kj_per_mol": 0.54}
{"conformer": "3", "shape": "C1-N2-C4-C5 17°; C7-C8-C9-O10 -171°; C8-C9-C11-S12 77°; C9-C11-S12-H25 -63°", "energy_above_the_lowest_kj_per_mol": 1.85}
{"conformer": "4", "shape": "C1-N2-C4-C5 163°; C7-C8-C9-O10 -9°; C8-C9-C11-S12 83°; C9-C11-S12-H25 56°", "energy_above_the_lowest_kj_per_mol": 2.66}
{"conformer": "5", "shape": "C1-N2-C4-C5 163°; C7-C8-C9-O10 -3°; C8-C9-C11-S12 -176°; C9-C11-S12-H25 -8°", "energy_above_the_lowest_kj_per_mol": 2.87}

## COC(=O)CC(=O)c1cccc(C(=O)OC)c1

{"conformer": "1", "shape": "C1-O2-C3-O4 0°; O2-C3-C5-C6 -43°; C3-C5-C6-O7 119°; C5-C6-C8-C9 175°; C11-C12-C13-O14 -3°", "energy_above_the_lowest_kj_per_mol": 0.00}
{"conformer": "2", "shape": "C1-O2-C3-O4 -1°; O2-C3-C5-C6 158°; C3-C5-C6-O7 114°; C5-C6-C8-C9 174°; C11-C12-C13-O14 -179°", "energy_above_the_lowest_kj_per_mol": 0.87}
{"conformer": "3", "shape": "C1-O2-C3-O4 0°; O2-C3-C5-C6 48°; C3-C5-C6-O7 -120°; C5-C6-C8-C9 7°; C11-C12-C13-O14 0°", "energy_above_the_lowest_kj_per_mol": 0.91}
{"conformer": "4", "shape": "C1-O2-C3-O4 4°; O2-C3-C5-C6 82°; C3-C5-C6-O7 1°; C5-C6-C8-C9 178°; C11-C12-C13-O14 0°", "energy_above_the_lowest_kj_per_mol": 1.23}
{"conformer": "5", "shape": "C1-O2-C3-O4 4°; O2-C3-C5-C6 85°; C3-C5-C6-O7 -2°; C5-C6-C8-C9 1°; C11-C12-C13-O14 0°", "energy_above_the_lowest_kj_per_mol": 2.80}